Calculated isomers (isolated molecules, 298.15 K)

C16H22N6OS (±0.04 eV)

isomer: enthalpy above the lowest of these (eV)
c1cc(CCCS[C@]23CCC[C@H]2CCC3)nc(Oc2nnn[nH]2)n1: 0.000
C[C@@H](c1ccc2nnncc2n1)[C@H]1N[C@@H]2CCSCN[C@@H]2CCO1: 1.083

C15H25NO2S2 (±0.04 eV)

O=C(O[C@@H]1C[C@H]2CSC[C@@H]2CS1)C1CCCNCCC1: 0.000
O=S(=O)(N[C@@H]1CC[C@@H]2CCC[C@@H]21)[C@@]12CC[C@@H]1CCCS2: 0.642
CN(C)[C@@H]1C[C@H]1OC(=O)[C@@]12CCS[C@@H]1CCCCCS2: 1.402

C9H12O2 (±0.02 eV)

OOCCCc1ccccc1: 0.300
C=C(C#CC)CO/C=C\OC: 1.461
C=C(C)CC(=O)/C=C/[C@@H]1CO1: 0.000
C#C[C@@H](/C=C/COC)OC=C: 1.783

C8H11NO (±0.009 eV)

C/C(=C\CN)c1ccco1: 0.000
C/C(=C/CN)c1ccco1: 0.028

C8H10O3 (±0.009 eV)

CC#CCOC(=O)/C=C/OC: 0.000
CC#CCOC(=O)/C=C\OC: 0.232

C9H11F3OSi (±0.03 eV)

COC[SiH2]c1ccc(C(F)(F)F)cc1: 1.774
FC(F)(F)CO[SiH2]Cc1ccccc1: 0.053
FC(F)(F)[SiH2]OCCc1ccccc1: 0.477
Cc1ccc(CO[SiH2]C(F)(F)F)cc1: 0.461
C[SiH2]OCc1ccc(C(F)(F)F)cc1: 0.000

C7H8O4 (±0.009 eV)

C=C[C@@H]1C[C@@H](C(=O)O)OC1=O: 0.000
C=C[C@@H]1C[C@H](C(=O)O)OC1=O: 0.013

C7H11NO3 (±0.009 eV)

CC(=O)N[C@@H](O)/C=C\[C@@H]1CO1: 0.107
CC(=O)N[C@@H](O)/C=C/[C@H]1CO1: 0.009
CC(=O)N[C@@H](O)/C=C/[C@@H]1CO1: 0.000
CC(=O)N[C@@H](O)/C=C\[C@H]1CO1: 0.070